**Calculated reaction energies (gas phase, 298.15 K, ±0.6 kcal/mol)**

{"reaction": "C=CNC(C=C)N(C)C + methane, C = propene, C=CC + C=CNCN(C)C", "delta_h_kcal_per_mol": 4.0, "delta_g_kcal_per_mol": 1.7}
{"reaction": "O=C(O)C(Cl)Cl + methane, C = CC(Cl)Cl + formic acid, O=CO", "delta_h_kcal_per_mol": -0.7, "delta_g_kcal_per_mol": -2.3}
{"reaction": "CN(C)C1CC(C(=O)O)CO1 = CN(C)C1CCCO1 + carbon dioxide, O=C=O", "delta_h_kcal_per_mol": -4.0, "delta_g_kcal_per_mol": -15.6}
{"reaction": "O=C(NCF)c1ccccc1 + chlorine, ClCl = O=C(NCF)c1cccc(Cl)c1 + hydrogen chloride, Cl", "delta_h_kcal_per_mol": -28.8, "delta_g_kcal_per_mol": -28.2}